Geometry and vibrations, computed (isolated molecules, Å, at the energy minimum)

CP(C)CC[C@H](Br)CC(=O)O, C7H14BrO2P

Harmonic vibrations (cm^-1): 24, 37, 40, 83, 103, 107, 136, 186, 207, 215, 230, 238, 277, 297, 341, 396, 496, 530, 588, 661, 682, 684, 727, 745, 769, 825, 865, 889, 897, 913, 964, 984, 1060, 1075, 1112, 1148, 1158, 1206, 1232, 1262, 1308, 1316, 1330, 1339, 1351, 1398, 1425, 1460, 1464, 1468, 1472, 1477, 1480, 1484, 1812, 3009, 3022, 3025, 3033, 3066, 3071, 3088, 3108, 3111, 3112, 3125, 3126, 3127, 3767
Zero-point energy: 128.3 kcal/mol
Entropy at 298.15 K (vibrations below 60 cm^-1 counted as 60): 511.7 J/(mol K)
Rotational constants (GHz): 0.673, 0.386, 0.258

25
CP(C)CC[C@H](Br)CC(=O)O
C 1.4896 1.4155 3.1761
P 1.2957 1.6387 1.3638
C -0.3834 2.3858 1.3503
C 0.8624 -0.0991 0.9246
C 0.4955 -0.2515 -0.5446
C 0.1130 -1.6663 -0.9385
Br 1.6683 -2.8501 -0.7915
C -0.4109 -1.7687 -2.3577
C -1.7803 -1.1569 -2.4926
O -2.4926 -0.8162 -1.5844
O -2.1456 -1.0538 -3.7838
H 1.5990 2.3888 3.6529
H 2.3912 0.8389 3.3794
H 0.6321 0.9010 3.6133
H -0.7460 2.4788 0.3275
H -1.0955 1.7925 1.9273
H -0.3320 3.3883 1.7741
H 0.0367 -0.4447 1.5557
H 1.7323 -0.7182 1.1536
H -0.3714 0.3753 -0.7699
H 1.3192 0.0859 -1.1780
H -0.6099 -2.0783 -0.2393
H 0.2670 -1.2883 -3.0635
H -0.4958 -2.8108 -2.6680
H -3.0388 -0.6865 -3.7868

C#Cc1cnc2c(c1)[C@H](COc1ccccc1)CCCO2, C18H17NO2

Harmonic vibrations (cm^-1): 20, 34, 47, 62, 86, 116, 119, 146, 184, 214, 228, 242, 268, 315, 324, 358, 390, 420, 431, 450, 482, 498, 515, 536, 538, 560, 615, 620, 623, 633, 667, 672, 702, 713, 732, 765, 812, 830, 834, 846, 892, 899, 903, 930, 942, 956, 978, 997, 1001, 1014, 1033, 1044, 1047, 1083, 1096, 1106, 1129, 1164, 1170, 1177, 1195, 1216, 1225, 1242, 1270, 1277, 1278, 1294, 1298, 1326, 1330, 1348, 1359, 1366, 1390, 1410, 1412, 1427, 1440, 1483, 1487, 1490, 1492, 1514, 1527, 1540, 1595, 1637, 1643, 1653, 2168, 3019, 3029, 3032, 3039, 3044, 3077, 3086, 3099, 3115, 3184, 3184, 3186, 3191, 3203, 3211, 3221, 3462
Zero-point energy: 194.3 kcal/mol
Entropy at 298.15 K (vibrations below 60 cm^-1 counted as 60): 564.7 J/(mol K)
Rotational constants (GHz): 0.573, 0.154, 0.139

38
C#Cc1cnc2c(c1)[C@H](COc1ccccc1)CCCO2
C -1.3756 5.8741 2.4408
C -0.7399 4.8797 2.1888
C 0.0127 3.7028 1.8925
C 1.0257 3.2648 2.7433
N 1.7641 2.1820 2.5055
C 1.5116 1.4791 1.4124
C 0.4970 1.7946 0.4911
C -0.2441 2.9366 0.7528
C 0.1533 0.9155 -0.6865
C -0.4552 -0.3825 -0.1697
O -0.8053 -1.1675 -1.2973
C -1.3658 -2.3858 -1.0561
C -1.5890 -2.9070 0.2149
C -2.1692 -4.1694 0.3416
C -2.5254 -4.9065 -0.7767
C -2.2977 -4.3730 -2.0448
C -1.7218 -3.1220 -2.1875
C 1.3137 0.6797 -1.6604
C 2.4392 -0.1976 -1.1309
C 3.1273 0.3566 0.0972
O 2.2816 0.3696 1.2549
H -1.9315 6.7507 2.6636
H 1.2482 3.8141 3.6484
H -1.0395 3.2293 0.0801
H -0.6305 1.4312 -1.2464
H 0.2572 -0.9174 0.4621
H -1.3462 -0.1607 0.4246
H -1.3209 -2.3529 1.1008
H -2.3399 -4.5699 1.3310
H -2.9750 -5.8824 -0.6673
H -2.5719 -4.9351 -2.9263
H -1.5398 -2.6933 -3.1626
H 1.7160 1.6538 -1.9503
H 0.9037 0.2203 -2.5589
H 2.0692 -1.2004 -0.9090
H 3.1957 -0.3107 -1.9111
H 3.4974 1.3697 -0.0827
H 3.9705 -0.2702 0.3780

CCC[C@H](Cl)c1ccc(N)cc1, C10H14ClN

Harmonic vibrations (cm^-1): 31, 52, 79, 116, 137, 180, 206, 250, 282, 290, 333, 376, 391, 416, 471, 532, 547, 625, 649, 716, 742, 763, 787, 828, 842, 854, 902, 919, 952, 972, 1031, 1040, 1074, 1088, 1128, 1133, 1148, 1199, 1229, 1242, 1256, 1307, 1316, 1327, 1337, 1356, 1386, 1399, 1418, 1474, 1491, 1502, 1508, 1517, 1560, 1635, 1657, 1675, 3028, 3035, 3041, 3068, 3083, 3098, 3111, 3118, 3168, 3171, 3184, 3189, 3568, 3671
Zero-point energy: 139.0 kcal/mol
Entropy at 298.15 K (vibrations below 60 cm^-1 counted as 60): 464.6 J/(mol K)
Rotational constants (GHz): 1.079, 0.483, 0.387

26
CCC[C@H](Cl)c1ccc(N)cc1
C 1.6520 -2.5456 -2.0989
C 0.6557 -1.4573 -1.7256
C 1.2893 -0.0733 -1.7874
C 0.3008 1.0324 -1.4519
Cl 1.1263 2.6276 -1.6938
C -0.2671 0.9527 -0.0676
C -1.6399 0.8416 0.1249
C -2.1826 0.7327 1.3999
C -1.3537 0.7398 2.5202
N -1.8815 0.5769 3.8020
C 0.0278 0.8525 2.3319
C 0.5585 0.9584 1.0574
H 2.5028 -2.5404 -1.4174
H 2.0351 -2.3942 -3.1084
H 1.1961 -3.5335 -2.0575
H -0.2025 -1.4935 -2.4016
H 0.2680 -1.6355 -0.7213
H 1.6878 0.1100 -2.7868
H 2.1327 -0.0182 -1.0955
H -0.5126 1.0334 -2.1754
H -2.3000 0.8390 -0.7332
H -3.2537 0.6418 1.5261
H -2.8405 0.8668 3.8947
H -1.3111 0.9626 4.5357
H 0.6838 0.8585 3.1929
H 1.6285 1.0645 0.9367

C=C[C@H](S/C=C/c1ccc([N+](=O)[O-])cc1)C(F)F, C12H11F2NO2S

Harmonic vibrations (cm^-1): 12, 25, 32, 54, 57, 72, 88, 116, 130, 160, 186, 225, 237, 267, 288, 327, 364, 380, 416, 426, 457, 499, 533, 541, 619, 640, 667, 694, 755, 761, 819, 826, 827, 844, 869, 877, 888, 897, 950, 968, 988, 994, 1009, 1019, 1032, 1112, 1124, 1135, 1160, 1182, 1201, 1223, 1229, 1270, 1311, 1316, 1329, 1344, 1350, 1384, 1400, 1411, 1440, 1466, 1534, 1580, 1638, 1644, 1659, 1687, 3077, 3106, 3144, 3156, 3163, 3184, 3189, 3198, 3235, 3236, 3242
Zero-point energy: 132.8 kcal/mol
Entropy at 298.15 K (vibrations below 60 cm^-1 counted as 60): 574.7 J/(mol K)
Rotational constants (GHz): 1.206, 0.111, 0.104

29
C=C[C@H](S/C=C/c1ccc([N+](=O)[O-])cc1)C(F)F
C -2.1863 -1.3334 -2.7827
C -1.0062 -1.8915 -3.0476
C -0.2967 -2.7800 -2.0816
S 1.2852 -2.0447 -1.5332
C 0.6491 -0.7455 -0.5620
C 1.3554 -0.1749 0.4249
C 0.9271 0.9786 1.2159
C 1.7338 1.3924 2.2821
C 1.3784 2.4696 3.0804
C 0.1963 3.1346 2.8018
N -0.1905 4.2757 3.6355
O -1.2467 4.8346 3.3768
O 0.5666 4.6001 4.5391
C -0.6298 2.7586 1.7509
C -0.2565 1.6858 0.9607
C 0.0350 -4.1400 -2.6660
F 0.7913 -4.0043 -3.7841
F -1.1120 -4.7630 -3.0280
H -2.6699 -0.6822 -3.4954
H -2.7038 -1.5278 -1.8519
H -0.4948 -1.6966 -3.9815
H -0.9090 -2.9581 -1.1968
H -0.3306 -0.3872 -0.8557
H 2.3251 -0.5880 0.6792
H 2.6524 0.8598 2.4871
H 1.9952 2.7955 3.9026
H -1.5382 3.3093 1.5649
H -0.8909 1.4043 0.1326
H 0.5712 -4.7815 -1.9681

C=C[C@H](S/C=C\c1ccc([N+](=O)[O-])cc1)C(F)F, C12H11F2NO2S

Harmonic vibrations (cm^-1): 9, 21, 43, 50, 61, 76, 83, 104, 128, 179, 214, 229, 252, 280, 295, 354, 380, 398, 416, 420, 524, 530, 538, 588, 616, 632, 671, 694, 714, 745, 771, 778, 827, 844, 854, 870, 886, 898, 946, 949, 984, 994, 1010, 1017, 1032, 1113, 1129, 1134, 1161, 1183, 1202, 1209, 1224, 1246, 1310, 1327, 1338, 1349, 1384, 1397, 1402, 1411, 1438, 1466, 1533, 1580, 1632, 1645, 1654, 1688, 3072, 3103, 3146, 3159, 3181, 3184, 3189, 3209, 3235, 3235, 3243
Zero-point energy: 133.0 kcal/mol
Entropy at 298.15 K (vibrations below 60 cm^-1 counted as 60): 570.8 J/(mol K)
Rotational constants (GHz): 0.950, 0.132, 0.120

29
C=C[C@H](S/C=C\c1ccc([N+](=O)[O-])cc1)C(F)F
C -4.1130 1.8576 0.1769
C -3.4329 1.0573 0.9955
C -2.2440 1.5164 1.7708
S -0.7278 0.6190 1.2866
C -0.5466 1.2745 -0.3186
C 0.3213 0.8860 -1.2689
C 1.3282 -0.1708 -1.2264
C 1.8427 -0.7087 -0.0393
C 2.7860 -1.7258 -0.0676
C 3.2151 -2.2048 -1.2944
N 4.2068 -3.2840 -1.3283
O 4.6347 -3.6952 -0.2596
O 4.5457 -3.7073 -2.4242
C 2.7435 -1.6889 -2.4924
C 1.8083 -0.6694 -2.4466
C -2.4021 1.3162 3.2671
F -2.6548 0.0135 3.5472
F -3.4625 2.0367 3.7038
H -4.9604 1.4934 -0.3843
H -3.8450 2.8993 0.0560
H -3.7076 0.0170 1.1127
H -2.0667 2.5815 1.6140
H -1.2503 2.0617 -0.5566
H 0.2368 1.4041 -2.2165
H 1.5342 -0.3190 0.9188
H 3.1917 -2.1434 0.8402
H 3.1092 -2.0851 -3.4262
H 1.4311 -0.2529 -3.3707
H -1.5215 1.6210 3.8310

CC(C)n1ncc(C[C@H]2CC[C@H](Br)[C@@H]2C(C)(C)C)n1, C15H26BrN3

Harmonic vibrations (cm^-1): 4, 24, 26, 66, 77, 86, 98, 121, 136, 197, 220, 225, 226, 250, 259, 269, 296, 303, 307, 318, 330, 354, 363, 378, 392, 426, 455, 496, 518, 543, 558, 614, 638, 690, 698, 719, 757, 802, 824, 858, 872, 908, 915, 936, 942, 946, 951, 954, 962, 965, 1014, 1019, 1022, 1041, 1049, 1055, 1076, 1082, 1121, 1133, 1156, 1166, 1176, 1192, 1207, 1215, 1234, 1244, 1256, 1282, 1292, 1298, 1301, 1317, 1331, 1342, 1350, 1355, 1364, 1376, 1391, 1399, 1402, 1405, 1407, 1422, 1425, 1431, 1456, 1485, 1487, 1490, 1491, 1495, 1498, 1500, 1504, 1505, 1513, 1518, 1521, 1529, 1555, 2967, 3024, 3028, 3029, 3033, 3046, 3048, 3051, 3067, 3078, 3093, 3096, 3098, 3101, 3102, 3117, 3121, 3124, 3128, 3129, 3131, 3133, 3139, 3140, 3142, 3274
Zero-point energy: 249.6 kcal/mol
Entropy at 298.15 K (vibrations below 60 cm^-1 counted as 60): 611.1 J/(mol K)
Rotational constants (GHz): 0.532, 0.169, 0.145

45
CC(C)n1ncc(C[C@H]2CC[C@H](Br)[C@@H]2C(C)(C)C)n1
C 2.7045 -3.8365 -2.1347
C 1.9121 -3.6283 -0.8546
C 0.4927 -4.1586 -0.9594
N 1.8879 -2.2087 -0.5137
N 2.5492 -1.7205 0.5200
C 2.3089 -0.4073 0.4510
C 1.4934 -0.1486 -0.6562
C 0.9215 1.1380 -1.1552
C -0.5848 1.3071 -0.8957
C -1.4339 0.2796 -1.6932
C -2.2604 -0.4746 -0.6501
C -2.4248 0.5343 0.4708
Br -3.8261 1.8154 -0.0712
C -1.0272 1.1487 0.5801
C -0.7976 2.3287 1.5633
C -1.7163 2.1739 2.7784
C 0.6420 2.2800 2.0872
C -1.0193 3.7049 0.9335
N 1.2469 -1.3216 -1.2571
H 3.7166 -3.4503 -2.0284
H 2.7592 -4.8989 -2.3667
H 2.2181 -3.3223 -2.9620
H 2.4275 -4.0891 -0.0146
H -0.0469 -4.0117 -0.0253
H 0.5165 -5.2236 -1.1839
H -0.0415 -3.6449 -1.7564
H 2.7244 0.2681 1.1769
H 1.0854 1.2016 -2.2323
H 1.4776 1.9612 -0.7079
H -0.8539 2.3084 -1.2314
H -0.8107 -0.3991 -2.2703
H -2.0936 0.8045 -2.3824
H -1.6849 -1.3172 -0.2556
H -3.2077 -0.8528 -1.0271
H -2.8002 0.1244 1.4021
H -0.4526 0.3075 0.9959
H -1.5762 1.1994 3.2511
H -1.4777 2.9384 3.5190
H -2.7660 2.2823 2.5100
H 0.8483 1.3274 2.5778
H 0.7951 3.0762 2.8174
H 1.3729 2.4204 1.2924
H -0.8906 4.4727 1.6985
H -2.0168 3.8082 0.5136
H -0.2910 3.9033 0.1463